Bond strengths, computed (isolated molecules, 298.15 K, some bonds left out, ±0.5 kcal/mol):

CCC1CC(NC(C)=O)CCC1=O

bond: radicals formed | bond dissociation enthalpy (kcal/mol)
C-C: [CH2]C + CC(=O)NC1C[CH]C(=O)CC1 | 80.6
C-H: CC[C]1CC(NC(C)=O)CCC1=O + [H] | 88.1
C-C: CCC1CC(N[C]=O)CCC1=O + [CH3] | 88.5
C-C: [CH3] + [CH2]C1CC(NC(C)=O)CCC1=O | 89.7
C-H: CCC1CC(NC(C)=O)C[CH]C1=O + [H] | 93.0
C-H: CCC1C[C](NC(C)=O)CCC1=O + [H] | 95.2
C-N: CCC1C[CH]CCC1=O + CC([NH])=O | 96.1
C-N: CCC1CC([NH])CCC1=O + C[C]=O | 96.8
C-H: [CH2]C(=O)NC1CCC(=O)C(CC)C1 + [H] | 98.4
C-H: C[CH]C1CC(NC(C)=O)CCC1=O + [H] | 98.8
C-H: CCC1CC(NC(C)=O)[CH]CC1=O + [H] | 99.1
C-H: CCC1[CH]C(NC(C)=O)CCC1=O + [H] | 99.7
C-H: [CH2]CC1CC(NC(C)=O)CCC1=O + [H] | 101.2
N-H: CCC1CC([N]C(C)=O)CCC1=O + [H] | 107.4

CC(=O)c1ccc(CN)s1

C-N: [CH2]c1ccc(C(C)=O)s1 + [NH2] | 69.6
C-H: CC(=O)c1ccc([CH]N)s1 + [H] | 75.5
C-C: [CH3] + NCc1ccc([C]=O)s1 | 84.6
C-H: [CH2]C(=O)c1ccc(CN)s1 + [H] | 96.7
C-C: CC(=O)c1cc[c]s1 + [CH2]N | 100.2
N-H: CC(=O)c1ccc(C[NH])s1 + [H] | 100.6
C-C: C[C]=O + NCc1cc[c]s1 | 103.9
C-H: CC(=O)c1[c]cc(CN)s1 + [H] | 114.7
C-H: CC(=O)c1c[c]c(CN)s1 + [H] | 115.3

CC(=O)NC=CC=Cc1ccncc1

C-N: C[C]=O + [NH]C=CC=Cc1ccncc1 | 73.5
N-H: CC(=O)[N]C=CC=Cc1ccncc1 + [H] | 86.1
C-C: [CH3] + O=[C]NC=CC=Cc1ccncc1 | 89.5
C-H: [CH2]C(=O)NC=CC=Cc1ccncc1 + [H] | 98.5
C-H: CC(=O)NC=C[C]=Cc1ccncc1 + [H] | 99.0
C-H: CC(=O)NC=[C]C=Cc1ccncc1 + [H] | 101.0
C-H: CC(=O)NC=CC=[C]c1ccncc1 + [H] | 106.3
C-H: CC(=O)NC=CC=Cc1c[c]ncc1 + [H] | 107.1
C-H: CC(=O)N[C]=CC=Cc1ccncc1 + [H] | 109.8
C-N: CC([NH])=O + [CH]=CC=Cc1ccncc1 | 111.5
C-H: CC(=O)NC=CC=Cc1[c]cncc1 + [H] | 113.2
C-C: [CH]=CC=CNC(C)=O + [c]1ccncc1 | 117.8
C-C: [CH]=CNC(C)=O + [CH]=Cc1ccncc1 | 119.1

COC(=O)C=[O+][O-]

C-O: C[O] + O=[C]C=[O+][O-] | 80.2
C-O: [CH3] + [O]C(=O)C=[O+][O-] | 83.7
C-H: [CH2]OC(=O)C=[O+][O-] + [H] | 99.8